**Bond lengths and angles, calculated (gas phase, atoms numbered as in the SMILES, hydrogens last)**

CC(=O)OC/C(=N/O)N(C)C:

bond: length (Å)
C1-C2: 1.499
C2=O3: 1.203
C2-O4: 1.347
O4-C5: 1.437
C5-C6: 1.496
C6=N7: 1.290
N7-O8: 1.414
C6-N9: 1.369
N9-C10: 1.448
N9-C11: 1.457

angle: value (degrees)
C1-C2-O3: 125.8
C1-C2-O4: 110.9
O3-C2-O4: 123.3
C2-O4-C5: 114.7
O4-C5-C6: 107.8
C5-C6-N7: 112.8
C5-C6-N9: 120.0
N7-C6-N9: 127.2
C6-N7-O8: 111.8
C6-N9-C10: 120.8
C6-N9-C11: 120.4
C10-N9-C11: 114.1

CC(=O)OC/C(=N\O)Oc1ccccc1:

bond: length (Å)
C1-C2: 1.496
C2=O3: 1.203
C2-O4: 1.350
O4-C5: 1.422
C5-C6: 1.503
C6=N7: 1.272
N7-O8: 1.414
C6-O9: 1.349
O9-C10: 1.395
C10:C11: 1.387
C11:C12: 1.389
C12:C13: 1.393
C13:C14: 1.390
C14:C15: 1.392
C15:C10: 1.383

angle: value (degrees)
C1-C2-O3: 126.1
C1-C2-O4: 110.9
O3-C2-O4: 123.0
C2-O4-C5: 114.4
O4-C5-C6: 112.1
C5-C6-N7: 125.1
C5-C6-O9: 114.4
N7-C6-O9: 120.5
C6-N7-O8: 109.4
C6-O9-C10: 116.9
O9-C10-C11: 119.1
O9-C10-C15: 118.7
C11-C10-C15: 122.1
C10-C11-C12: 118.6

CC(=O)OC/C(=N/O)S(C)(=O)=O:

bond: length (Å)
C1-C2: 1.496
C2=O3: 1.206
C2-O4: 1.345
O4-C5: 1.431
C5-C6: 1.508
C6=N7: 1.274
N7-O8: 1.384
C6-S9: 1.806
S9-C10: 1.759
S9=O11: 1.433
S9=O12: 1.429

angle: value (degrees)
C1-C2-O3: 125.9
C1-C2-O4: 111.3
O3-C2-O4: 122.9
C2-O4-C5: 114.4
O4-C5-C6: 112.1
C5-C6-N7: 117.6
C5-C6-S9: 117.4
N7-C6-S9: 124.9
C6-N7-O8: 113.9
C6-S9-C10: 103.7
C6-S9-O11: 105.6
C6-S9-O12: 108.1
C10-S9-O11: 108.5
C10-S9-O12: 109.7

CC(=O)OC/C(=N\O)S(C)(=O)=O:

bond: length (Å)
C1-C2: 1.493
C2=O3: 1.201
C2-O4: 1.360
O4-C5: 1.422
C5-C6: 1.503
C6=N7: 1.272
N7-O8: 1.391
C6-S9: 1.786
S9-C10: 1.760
S9=O11: 1.432
S9=O12: 1.432

angle: value (degrees)
C1-C2-O3: 126.8
C1-C2-O4: 110.8
O3-C2-O4: 122.4
C2-O4-C5: 114.1
O4-C5-C6: 111.3
C5-C6-N7: 127.2
C5-C6-S9: 117.4
N7-C6-S9: 115.3
C6-N7-O8: 111.8
C6-S9-C10: 104.2
C6-S9-O11: 105.6
C6-S9-O12: 108.6
C10-S9-O11: 109.2
C10-S9-O12: 108.2